Computed torsional profiles (gas phase, the rest relaxed at each angle, atoms numbered as in the SMILES, hydrogens last, from a machine-learned potential, ±0.4 kJ/mol)

c1ccc(-c2cccs2)nc1:

| C3-C4-C5-C6 angle (degrees) | relative energy (kJ/mol) |
| --- | --- |
| 0 | 0 |
| 30 | 3 |
| 60 | 14 |
| 90 | 23 |
| 120 | 15 |
| 150 | 5 |
| 180 | 2 |
| 210 | 5 |
| 240 | 15 |
| 270 | 23 |
| 300 | 14 |
| 330 | 3 |

C#CCc1ccon1:

| C2-C3-C4-C5 angle (degrees) | relative energy (kJ/mol) |
| --- | --- |
| 0 | 2 |
| 30 | 0 |
| 60 | 1 |
| 90 | 5 |
| 120 | 10 |
| 150 | 10 |
| 180 | 8 |
| 210 | 10 |
| 240 | 10 |
| 270 | 5 |
| 300 | 1 |
| 330 | 0 |

CC(=O)/C=C/S(C)(=O)=O:

| C1-C2-C4-C5 angle (degrees) | relative energy (kJ/mol) |
| --- | --- |
| 0 | 2 |
| 30 | 5 |
| 60 | 11 |
| 90 | 15 |
| 120 | 9 |
| 150 | 2 |
| 180 | 0 |
| 210 | 2 |
| 240 | 9 |
| 270 | 15 |
| 300 | 11 |
| 330 | 5 |